Conformers, calculated (isolated molecules, atoms numbered as in the SMILES, hydrogens last, ±0.004 eV)

FCCSSCF

conformer: shape | energy above the lowest (eV)
1: F1-C2-C3-S4 179°; C2-C3-S4-S5 71°; C3-S4-S5-C6 85°; S4-S5-C6-F7 -76° | 0.000
2: F1-C2-C3-S4 -176°; C2-C3-S4-S5 -78°; C3-S4-S5-C6 96°; S4-S5-C6-F7 -83° | 0.012
3: F1-C2-C3-S4 -62°; C2-C3-S4-S5 -76°; C3-S4-S5-C6 95°; S4-S5-C6-F7 -87° | 0.020
4: F1-C2-C3-S4 -63°; C2-C3-S4-S5 -165°; C3-S4-S5-C6 -84°; S4-S5-C6-F7 76° | 0.062
5: F1-C2-C3-S4 -58°; C2-C3-S4-S5 -56°; C3-S4-S5-C6 97°; S4-S5-C6-F7 81° | 0.066

13
FCCSSCF conformer 1, 0.000 eV
F 2.96 0.51 0.71
C 1.68 1.03 0.61
C 0.69 -0.00 1.07
S -1.01 0.63 0.98
S -1.36 0.73 -1.02
C -1.90 -0.94 -1.37
F -0.85 -1.84 -1.39
H 1.63 1.93 1.23
H 1.52 1.31 -0.43
H 0.84 -0.25 2.12
H 0.76 -0.91 0.48
H -2.35 -0.92 -2.37
H -2.62 -1.26 -0.62

13
FCCSSCF conformer 2, 0.012 eV
F -0.69 2.51 1.30
C -0.20 1.52 0.46
C 0.84 0.73 1.21
S 1.64 -0.53 0.19
S 0.28 -2.04 0.11
C -0.59 -1.75 -1.43
F -1.60 -0.82 -1.32
H 0.22 1.99 -0.42
H -1.04 0.89 0.17
H 1.66 1.38 1.53
H 0.42 0.25 2.10
H 0.11 -1.41 -2.19
H -1.04 -2.71 -1.71

13
FCCSSCF conformer 3, 0.020 eV
F 2.23 0.22 0.52
C 1.25 1.02 -0.04
C 0.18 1.31 0.98
S -0.71 -0.15 1.59
S -1.97 -0.61 0.06
C -1.07 -1.84 -0.88
F -0.22 -1.29 -1.82
H 0.84 0.50 -0.90
H 1.72 1.95 -0.36
H 0.62 1.75 1.88
H -0.55 2.02 0.57
H -0.49 -2.45 -0.20
H -1.82 -2.43 -1.41

13
FCCSSCF conformer 4, 0.062 eV
F -1.59 0.70 2.30
C -1.84 1.12 1.00
C -0.89 0.45 0.05
S 0.82 0.94 0.43
S 1.80 0.35 -1.24
C 2.11 -1.38 -0.90
F 0.97 -2.15 -1.05
H -2.87 0.86 0.76
H -1.73 2.21 0.98
H -0.98 -0.63 0.11
H -1.12 0.77 -0.97
H 2.46 -1.50 0.13
H 2.85 -1.73 -1.61

FCCSSCOC(F)(F)F

1: F1-C2-C3-S4 -179°; C2-C3-S4-S5 -71°; C3-S4-S5-C6 -87°; S4-S5-C6-O7 75°; S5-C6-O7-C8 -177° | 0.000
2: F1-C2-C3-S4 -65°; C2-C3-S4-S5 -68°; C3-S4-S5-C6 -86°; S4-S5-C6-O7 74°; S5-C6-O7-C8 -178° | 0.007
3: F1-C2-C3-S4 -58°; C2-C3-S4-S5 -67°; C3-S4-S5-C6 100°; S4-S5-C6-O7 -82°; S5-C6-O7-C8 168° | 0.024
4: F1-C2-C3-S4 -69°; C2-C3-S4-S5 91°; C3-S4-S5-C6 -92°; S4-S5-C6-O7 -70°; S5-C6-O7-C8 158° | 0.042
5: F1-C2-C3-S4 -65°; C2-C3-S4-S5 -169°; C3-S4-S5-C6 -87°; S4-S5-C6-O7 76°; S5-C6-O7-C8 95° | 0.058

17
FCCSSCOC(F)(F)F conformer 1, 0.000 eV
F -3.35 -1.43 -0.53
C -2.34 -1.01 -1.37
C -1.73 0.26 -0.80
S -0.40 0.88 -1.86
S 1.09 -0.47 -1.58
C 1.91 0.19 -0.14
O 1.12 -0.09 1.03
C 1.61 0.42 2.17
F 1.68 1.76 2.15
F 2.85 -0.02 2.44
F 0.82 0.06 3.16
H -2.76 -0.83 -2.35
H -1.59 -1.80 -1.42
H -1.36 0.10 0.20
H -2.47 1.06 -0.79
H 2.87 -0.33 -0.06
H 2.06 1.26 -0.25

17
FCCSSCOC(F)(F)F conformer 2, 0.007 eV
F 0.36 0.89 -3.84
C -0.43 0.52 -2.76
C 0.09 1.18 -1.51
S 1.75 0.63 -1.01
S 1.42 -1.30 -0.45
C 0.93 -1.12 1.26
O -0.41 -0.58 1.31
C -0.87 -0.36 2.55
F -2.09 0.13 2.45
F -0.12 0.50 3.24
F -0.92 -1.48 3.28
H -0.40 -0.56 -2.68
H -1.45 0.85 -2.96
H -0.60 1.01 -0.68
H 0.19 2.26 -1.67
H 0.94 -2.12 1.70
H 1.61 -0.45 1.77

17
FCCSSCOC(F)(F)F conformer 3, 0.024 eV
F -1.63 0.02 -1.38
C -0.66 0.99 -1.57
C 0.48 0.43 -2.38
S 1.31 -1.02 -1.67
S 2.22 -0.30 -0.00
C 1.10 -0.78 1.31
O 0.02 0.16 1.41
C -1.01 -0.25 2.18
F -1.91 0.72 2.20
F -0.63 -0.50 3.44
F -1.58 -1.36 1.73
H -0.32 1.32 -0.59
H -1.12 1.82 -2.10
H 1.22 1.21 -2.56
H 0.12 0.08 -3.35
H 0.71 -1.78 1.11
H 1.68 -0.77 2.23

17
FCCSSCOC(F)(F)F conformer 4, 0.042 eV
F -1.16 -1.03 -1.15
C -2.11 -1.14 -0.15
C -2.47 0.23 0.38
S -1.15 1.05 1.31
S -0.13 2.13 -0.08
C 1.16 1.01 -0.61
O 2.11 0.85 0.46
C 2.84 -0.28 0.39
F 2.09 -1.38 0.48
F 3.70 -0.27 1.38
F 3.51 -0.37 -0.77
H -1.70 -1.76 0.64
H -2.99 -1.62 -0.58
H -3.30 0.14 1.08
H -2.78 0.89 -0.43
H 0.74 0.05 -0.90
H 1.65 1.50 -1.46

FCCSSC[SiH3]

1: F1-C2-C3-S4 178°; C2-C3-S4-S5 -72°; C3-S4-S5-C6 -85°; S4-S5-C6-Si7 -178° | 0.000
2: F1-C2-C3-S4 -59°; C2-C3-S4-S5 -53°; C3-S4-S5-C6 94°; S4-S5-C6-Si7 -177° | 0.019
3: F1-C2-C3-S4 177°; C2-C3-S4-S5 70°; C3-S4-S5-C6 -96°; S4-S5-C6-Si7 -71° | 0.040
4: F1-C2-C3-S4 -66°; C2-C3-S4-S5 -70°; C3-S4-S5-C6 -86°; S4-S5-C6-Si7 -75° | 0.051
5: F1-C2-C3-S4 -65°; C2-C3-S4-S5 -61°; C3-S4-S5-C6 -87°; S4-S5-C6-Si7 103° | 0.078

16
FCCSSC[SiH3] conformer 1, 0.000 eV
F 0.83 -2.34 -2.86
C 1.45 -1.48 -1.96
C 0.78 -0.13 -2.03
S 1.51 1.02 -0.83
S 0.83 0.30 0.95
C -0.80 1.06 1.12
Si -1.58 0.56 2.75
H 2.50 -1.41 -2.23
H 1.35 -1.91 -0.96
H 0.93 0.33 -3.00
H -0.29 -0.22 -1.85
H -1.44 0.74 0.30
H -0.69 2.15 1.08
H -1.74 -0.90 2.80
H -2.90 1.21 2.85
H -0.73 1.00 3.87

16
FCCSSC[SiH3] conformer 2, 0.019 eV
F -0.82 -1.15 1.92
C 0.50 -1.37 1.55
C 1.39 -0.28 2.07
S 0.98 1.40 1.50
S 0.90 1.20 -0.52
C -0.84 0.88 -0.86
Si -1.10 0.57 -2.69
H 0.54 -1.42 0.46
H 0.80 -2.33 1.97
H 2.42 -0.50 1.79
H 1.33 -0.22 3.16
H -1.18 0.01 -0.29
H -1.43 1.74 -0.54
H -0.64 1.74 -3.47
H -2.53 0.35 -2.94
H -0.33 -0.62 -3.11

16
FCCSSC[SiH3] conformer 3, 0.040 eV
F 1.37 -2.76 1.86
C 0.68 -1.79 1.15
C 0.49 -2.26 -0.27
S -0.48 -1.09 -1.27
S 0.78 0.49 -1.47
C 0.27 1.63 -0.14
Si -1.39 2.43 -0.50
H -0.28 -1.62 1.64
H 1.28 -0.88 1.18
H -0.09 -3.18 -0.29
H 1.45 -2.44 -0.76
H 0.30 1.12 0.82
H 1.06 2.40 -0.13
H -1.25 3.26 -1.71
H -1.79 3.28 0.64
H -2.41 1.39 -0.72

16
FCCSSC[SiH3] conformer 4, 0.051 eV
F -0.85 2.95 -2.28
C -0.29 2.72 -1.04
C 0.59 1.50 -1.08
S -0.32 -0.04 -1.39
S -1.32 -0.28 0.36
C -0.11 -1.15 1.41
Si 0.05 -2.95 0.93
H -1.09 2.60 -0.31
H 0.30 3.60 -0.78
H 1.30 1.58 -1.91
H 1.15 1.41 -0.15
H -0.51 -1.06 2.43
H 0.83 -0.60 1.39
H -1.24 -3.62 1.19
H 1.11 -3.60 1.73
H 0.39 -3.06 -0.50

FCCSSCc1ccc(C(F)(F)F)cc1

1: F1-C2-C3-S4 180°; C2-C3-S4-S5 -69°; C3-S4-S5-C6 -91°; S4-S5-C6-C7 60°; S5-C6-C7-C8 73° | 0.000
2: F1-C2-C3-S4 -65°; C2-C3-S4-S5 -64°; C3-S4-S5-C6 -90°; S4-S5-C6-C7 61°; S5-C6-C7-C8 -102° | 0.015
3: F1-C2-C3-S4 -62°; C2-C3-S4-S5 -83°; C3-S4-S5-C6 106°; S4-S5-C6-C7 -69°; S5-C6-C7-C8 104° | 0.038
4: F1-C2-C3-S4 58°; C2-C3-S4-S5 55°; C3-S4-S5-C6 -93°; S4-S5-C6-C7 -59°; S5-C6-C7-C8 -78° | 0.039
5: F1-C2-C3-S4 -67°; C2-C3-S4-S5 176°; C3-S4-S5-C6 -91°; S4-S5-C6-C7 60°; S5-C6-C7-C8 -97° | 0.049

FCSSC[SiH3]

1: F1-C2-S3-S4 -75°; C2-S3-S4-C5 85°; S3-S4-C5-Si6 179° | 0.000
2: F1-C2-S3-S4 -75°; C2-S3-S4-C5 84°; S3-S4-C5-Si6 72° | 0.014
3: F1-C2-S3-S4 77°; C2-S3-S4-C5 88°; S3-S4-C5-Si6 178° | 0.064
4: F1-C2-S3-S4 76°; C2-S3-S4-C5 91°; S3-S4-C5-Si6 73° | 0.079
5: F1-C2-S3-S4 80°; C2-S3-S4-C5 99°; S3-S4-C5-Si6 -70° | 0.079

13
FCSSC[SiH3] conformer 1, 0.000 eV
F 0.56 -2.61 0.18
C -0.36 -2.49 1.20
S -1.73 -1.43 0.77
S -0.89 0.42 0.89
C -0.13 0.64 -0.73
Si 0.70 2.33 -0.82
H -0.77 -3.48 1.41
H 0.16 -2.09 2.07
H -0.89 0.56 -1.50
H 0.62 -0.14 -0.90
H -0.30 3.39 -0.59
H 1.76 2.43 0.20
H 1.29 2.48 -2.17

13
FCSSC[SiH3] conformer 2, 0.014 eV
F -1.28 2.01 -0.83
C -1.20 1.23 -1.96
S -0.89 -0.49 -1.57
S 1.08 -0.45 -1.06
C 1.05 0.04 0.69
Si 0.42 -1.34 1.80
H -0.39 1.62 -2.58
H -2.15 1.27 -2.48
H 2.09 0.25 0.93
H 0.49 0.97 0.79
H -0.92 -1.78 1.35
H 0.33 -0.86 3.19
H 1.37 -2.47 1.72

13
FCSSC[SiH3] conformer 3, 0.064 eV
F -3.19 -0.15 -1.65
C -2.72 -0.57 -0.43
S -1.40 -1.78 -0.58
S 0.20 -0.61 -1.09
C 0.87 -0.12 0.51
Si 2.42 0.93 0.25
H -2.36 0.30 0.12
H -3.52 -1.07 0.11
H 0.14 0.47 1.06
H 1.12 -1.01 1.09
H 2.90 1.36 1.58
H 2.09 2.11 -0.57
H 3.46 0.13 -0.42

13
FCSSC[SiH3] conformer 4, 0.079 eV
F 2.47 2.67 0.31
C 1.41 2.05 0.93
S 0.03 1.77 -0.19
S 0.70 0.20 -1.30
C 0.09 -1.24 -0.36
Si -1.77 -1.45 -0.54
H 1.04 2.70 1.72
H 1.76 1.10 1.33
H 0.60 -2.09 -0.80
H 0.42 -1.16 0.68
H -2.46 -0.22 -0.13
H -2.23 -2.58 0.30
H -2.06 -1.74 -1.95

Fc1ccc(CSSCCc2ccccc2)cc1

1: C4-C5-C6-S7 -78°; C5-C6-S7-S8 -57°; C6-S7-S8-C9 92°; S7-S8-C9-C10 180°; S8-C9-C10-C11 80° | 0.000
2: C4-C5-C6-S7 74°; C5-C6-S7-S8 61°; C6-S7-S8-C9 -89°; S7-S8-C9-C10 -65°; S8-C9-C10-C11 174° | 0.010
3: C4-C5-C6-S7 100°; C5-C6-S7-S8 -57°; C6-S7-S8-C9 90°; S7-S8-C9-C10 -172°; S8-C9-C10-C11 179° | 0.021
4: C4-C5-C6-S7 73°; C5-C6-S7-S8 60°; C6-S7-S8-C9 -89°; S7-S8-C9-C10 -59°; S8-C9-C10-C11 -62° | 0.041
5: C4-C5-C6-S7 75°; C5-C6-S7-S8 61°; C6-S7-S8-C9 96°; S7-S8-C9-C10 -62°; S8-C9-C10-C11 -58° | 0.051